Computed bond lengths and angles (gas phase, atoms numbered as in the SMILES, hydrogens last)

NC(=O)n1nnc(C(F)(F)Cl)n1:

{"bond": "N1-C2", "length_angstrom": 1.342}
{"bond": "C2=O3", "length_angstrom": 1.194}
{"bond": "C2-N4", "length_angstrom": 1.460}
{"bond": "N4:N5", "length_angstrom": 1.333}
{"bond": "N5:N6", "length_angstrom": 1.298}
{"bond": "N6:C7", "length_angstrom": 1.355}
{"bond": "C7-C8", "length_angstrom": 1.498}
{"bond": "C8-F9", "length_angstrom": 1.332}
{"bond": "C8-F10", "length_angstrom": 1.336}
{"bond": "C8-Cl11", "length_angstrom": 1.764}
{"bond": "C7:N12", "length_angstrom": 1.317}
{"bond": "N12:N4", "length_angstrom": 1.323}
{"bond": "N1-H13", "length_angstrom": 1.002}
{"bond": "N1-H14", "length_angstrom": 1.004}

{"angle": "N1-C2-O3", "value_degrees": 128.9}
{"angle": "N1-C2-N4", "value_degrees": 110.8}
{"angle": "O3-C2-N4", "value_degrees": 120.3}
{"angle": "C2-N4-N5", "value_degrees": 123.0}
{"angle": "C2-N4-N12", "value_degrees": 123.1}
{"angle": "N5-N4-N12", "value_degrees": 113.9}
{"angle": "N4-N5-N6", "value_degrees": 106.4}
{"angle": "N5-N6-C7", "value_degrees": 105.3}
{"angle": "N6-C7-C8", "value_degrees": 122.9}
{"angle": "N6-C7-N12", "value_degrees": 113.6}
{"angle": "C8-C7-N12", "value_degrees": 123.5}
{"angle": "C7-C8-F9", "value_degrees": 110.2}
{"angle": "C7-C8-F10", "value_degrees": 109.9}
{"angle": "C7-C8-Cl11", "value_degrees": 110.8}

NC(=O)n1nncc1C=O:

{"bond": "N1-C2", "length_angstrom": 1.339}
{"bond": "C2=O3", "length_angstrom": 1.205}
{"bond": "C2-N4", "length_angstrom": 1.435}
{"bond": "N4:N5", "length_angstrom": 1.350}
{"bond": "N5:N6", "length_angstrom": 1.296}
{"bond": "N6:C7", "length_angstrom": 1.360}
{"bond": "C7:C8", "length_angstrom": 1.373}
{"bond": "C8-C9", "length_angstrom": 1.479}
{"bond": "C9=O10", "length_angstrom": 1.210}
{"bond": "C8:N4", "length_angstrom": 1.367}
{"bond": "N1-H11", "length_angstrom": 1.002}
{"bond": "N1-H12", "length_angstrom": 1.004}
{"bond": "C7-H13", "length_angstrom": 1.074}
{"bond": "C9-H14", "length_angstrom": 1.093}

{"angle": "N1-C2-O3", "value_degrees": 127.2}
{"angle": "N1-C2-N4", "value_degrees": 112.4}
{"angle": "O3-C2-N4", "value_degrees": 120.4}
{"angle": "C2-N4-N5", "value_degrees": 120.3}
{"angle": "C2-N4-C8", "value_degrees": 129.3}
{"angle": "N5-N4-C8", "value_degrees": 110.4}
{"angle": "N4-N5-N6", "value_degrees": 108.0}
{"angle": "N5-N6-C7", "value_degrees": 108.7}
{"angle": "N6-C7-C8", "value_degrees": 109.3}
{"angle": "C7-C8-C9", "value_degrees": 128.6}
{"angle": "C7-C8-N4", "value_degrees": 103.5}
{"angle": "C9-C8-N4", "value_degrees": 127.9}
{"angle": "C8-C9-O10", "value_degrees": 119.8}